Calculated electron affinities of radicals (gas phase, 298.15 K, ±2 kJ/mol):

radical,anion,electron affinity (kJ/mol)
[NH]C=CC=CCc1ccccc1,[NH-]C=CC=CCc1ccccc1,151
C=C[C](CC(C)=O)C(=O)NCC(C)(C)C,C=C[C-](CC(C)=O)C(=O)NCC(C)(C)C,159
CC(=O)O[CH]C(=O)NCC(F)(F)F,CC(=O)O[CH-]C(=O)NCC(F)(F)F,185
N#C[CH]CPO,N#C[CH-]CPO,201
N#CCCP[O],N#CCCP[O-],232
C=CC([CH]C(C)=O)C(=O)NCC(C)(C)C,C=CC([CH-]C(C)=O)C(=O)NCC(C)(C)C,248
[CH2]C(=O)OCC(=O)NCC(F)(F)F,[CH2-]C(=O)OCC(=O)NCC(F)(F)F,249
[CH2]C(=O)CC(C=C)C(=O)NCC(C)(C)C,C=CC(CC([CH2-])=O)C(=O)NCC(C)(C)C,251
Cc1nc(C([NH])=O)c[nH]1,Cc1nc(C([NH-])=O)c[nH]1,252
C=CC1=CC=C(C(=O)c2nc3c(o2)CC3)[N]1,C=Cc1ccc(C(=O)c2nc3c(o2)CC3)[n-]1,277
[CH2]S(=O)(=O)c1cc(C(F)(F)F)cc(C=O)n1,[CH2-]S(=O)(=O)c1cc(C(F)(F)F)cc(C=O)n1,284
CC1=NC(C(N)=O)=C[N]1,Cc1nc(C(N)=O)c[n-]1,290
C=CC(CC(C)=O)C(=O)[N]CC(C)(C)C,C=CC(CC(C)=O)C(=O)[N-]CC(C)(C)C,296
[C]#CCC=CC(=O)OC,[C-]#CCC=CC(=O)OC,308
CC(=O)OCC(=O)[N]CC(F)(F)F,CC(=O)OCC(=O)[N-]CC(F)(F)F,340
[NH]C(=O)c1cc2ccc([N+](=O)[O-])cc2o1,[NH-]C(=O)c1cc2ccc([N+](=O)[O-])cc2o1,352